Electron affinities of radicals, computed (isolated molecules, 298.15 K, ±2 kJ/mol)

radical: anion, electron affinity (kJ/mol)
- [CH2]C(=O)Oc1cccc(C(=O)NCC(F)(F)F)c1: [CH2-]C(=O)Oc1cccc(C(=O)NCC(F)(F)F)c1, 246.5
- CC(=O)Oc1cccc(C(=O)[N]CC(F)(F)F)c1: CC(=O)Oc1cccc(C(=O)[N-]CC(F)(F)F)c1, 346.3
- [CH2]C(=O)Oc1cccc(C=C)c1: C=Cc1cccc(OC([CH2-])=O)c1, 215.1
- [CH2]C(=O)NCC=CC(=O)CS(C)(=O)=O: [CH2-]C(=O)NCC=CC(=O)CS(C)(=O)=O, 196.5
- CC(=O)[N]CC=CC(=O)CS(C)(=O)=O: CC(=O)[N-]CC=CC(=O)CS(C)(=O)=O, 323.6
- CC(=O)NCC=CC(=O)[CH]S(C)(=O)=O: CC(=O)NCC=CC(=O)[CH-]S(C)(=O)=O, 357.6
- [CH2]S(=O)(=O)CC(=O)C=CCNC(C)=O: [CH2-]S(=O)(=O)CC(=O)C=CCNC(C)=O, 277.7
- CSN1CCC([O])C1: CSN1CCC([O-])C1, 227.5